Relaxed molecules: calculated positions (Å); atoms in the order of the SMILES, hydrogens last

atom  x (Å)   y (Å)   z (Å)
N1    -2.358  -0.688  -0.550
C2    -1.113  -1.384  -0.849
C3    -1.017  -1.877  -2.278
F4    -1.270  -0.803  -3.126
C5    0.115   -0.529  -0.526
O6    1.231   -0.881  -0.851
N7    -0.154  0.618   0.153
C8    0.887   1.427   0.654
O9    1.173   0.999   2.008
C10   2.186   1.641   2.597
F11   2.329   1.169   3.821
F12   1.972   2.964   2.681
F13   3.343   1.488   1.946
H14   -3.090  -1.342  -0.316
H15   -2.662  -0.169  -1.364
H16   -1.028  -2.252  -0.192
H17   -1.773  -2.635  -2.479
H18   -0.021  -2.253  -2.494
H19   -1.112  0.753   0.438
H20   1.773   1.283   0.042
H21   0.583   2.471   0.682

Bonds of each atom but hydrogen, with their lengths:
N1: C2 1.457, H14 1.009, H15 1.012
C2: N1 1.457, C3 1.515, C5 1.531, H16 1.092
C3: C2 1.515, F4 1.392, H17 1.089, H18 1.086
F4: C3 1.392
C5: C2 1.531, O6 1.214, N7 1.360
O6: C5 1.214
N7: C5 1.360, C8 1.410, H19 1.009
C8: N7 1.410, O9 1.449, H20 1.086, H21 1.088
O9: C8 1.449, C10 1.336
C10: O9 1.336, F11 1.320, F12 1.343, F13 1.336
F11: C10 1.320
F12: C10 1.343
F13: C10 1.336

Double bond: C5=O6

SMILES: N[C@@H](CF)C(=O)NCOC(F)(F)F

atom  x (Å)   y (Å)   z (Å)
C1    -1.465  -3.439  -0.571
C2    -1.420  -2.170  -0.972
C3    -0.509  -1.132  -0.380
C4    -1.337  -0.030  0.296
C5    -0.474  1.041   0.959
C6    0.371   0.476   2.061
C7    1.702   0.547   2.098
C8    -1.358  2.197   1.435
N9    -0.789  3.006   2.363
O10   -2.471  2.399   0.988
C11   0.430   -0.574  -1.411
C12   1.783   -0.759  -1.497
C13   2.372   -0.087  -2.605
C14   1.454   0.600   -3.342
S15   -0.125  0.434   -2.695
H16   -0.816  -3.799  0.218
H17   -2.146  -4.148  -1.018
H18   -2.079  -1.832  -1.767
H19   0.116   -1.620  0.373
H20   -1.992  -0.487  1.040
H21   -1.988  0.452   -0.434
H22   0.193   1.473   0.204
H23   -0.160  -0.025  2.865
H24   2.269   0.120   2.914
H25   2.256   1.027   1.301
H26   0.115   2.805   2.745
H27   -1.308  3.802   2.685
H28   2.332   -1.358  -0.785
H29   3.425   -0.114  -2.840
H30   1.615   1.192   -4.227

Bonds of each atom but hydrogen, with their lengths:
C1: C2 1.332, H16 1.083, H17 1.080
C2: C1 1.332, C3 1.503, H18 1.087
C3: C2 1.503, C4 1.535, C11 1.502, H19 1.094
C4: C3 1.535, C5 1.527, H20 1.092, H21 1.090
C5: C4 1.527, C6 1.499, C8 1.531, H22 1.096
C6: C5 1.499, C7 1.333, H23 1.086
C7: C6 1.333, H24 1.082, H25 1.083
C8: C5 1.531, N9 1.356, O10 1.216
N9: C8 1.356, H26 1.002, H27 1.003
O10: C8 1.216
C11: C3 1.502, C12 1.368, S15 1.724
C12: C11 1.368, C13 1.423, H28 1.080
C13: C12 1.423, C14 1.363, H29 1.079
C14: C13 1.363, S15 1.714, H30 1.077
S15: C11 1.724, C14 1.714

Double bonds: C1=C2, C6=C7, C8=O10
Aromatic bonds: C11:C12, C11:S15, C12:C13, C13:C14, C14:S15

SMILES: C=C[C@H](C[C@H](C=C)C(N)=O)c1cccs1

atom  x (Å)   y (Å)   z (Å)
C1    -1.135  -0.556  -2.870
C2    -0.305  -0.070  -1.716
O3    0.514   -0.773  -1.146
N4    -0.515  1.217   -1.319
C5    0.082   1.636   -0.082
C6    -0.451  0.826   1.093
O7    -1.526  0.283   1.090
N8    0.373   0.893   2.225
C9    1.033   -0.106  2.637
C10   1.095   -1.461  1.976
F11   2.405   -1.796  1.859
F12   0.523   -2.365  2.809
H13   -1.557  0.259   -3.453
H14   -1.945  -1.164  -2.471
H15   -0.519  -1.185  -3.506
H16   -1.351  1.676   -1.632
H17   1.163   1.520   -0.130
H18   -0.137  2.687   0.096
H19   1.628   -0.008  3.540
H20   0.628   -1.512  0.996

Bonds of each atom but hydrogen, with their lengths:
C1: C2 1.502, H13 1.087, H14 1.089, H15 1.086
C2: C1 1.502, O3 1.221, N4 1.363
O3: C2 1.221
N4: C2 1.363, C5 1.436, H16 1.004
C5: N4 1.436, C6 1.523, H17 1.088, H18 1.088
C6: C5 1.523, O7 1.204, N8 1.402
O7: C6 1.204
N8: C6 1.402, C9 1.266
C9: N8 1.266, C10 1.509, H19 1.086
C10: C9 1.509, F11 1.357, F12 1.356, H20 1.087
F11: C10 1.357
F12: C10 1.356

Double bonds: C2=O3, C6=O7, N8=C9

SMILES: CC(=O)NCC(=O)/N=C\C(F)F

atom  x (Å)   y (Å)   z (Å)
O1    0.616   2.276   0.477
C2    -0.253  1.626   -0.069
C3    -0.053  1.136   -1.499
C4    0.195   -0.364  -1.605
O5    -0.659  -1.091  -2.072
C6    1.498   -0.910  -1.138
C7    2.502   -0.100  -0.603
C8    3.704   -0.658  -0.184
C9    3.877   -2.023  -0.312
F10   5.034   -2.566  0.086
C11   2.900   -2.856  -0.837
C12   1.707   -2.289  -1.248
C13   -1.528  1.301   0.628
C14   -1.710  1.792   1.925
C15   -2.876  1.515   2.618
C16   -3.871  0.740   2.024
C17   -3.694  0.246   0.737
C18   -2.527  0.526   0.035
H19   0.797   1.684   -1.900
H20   -0.936  1.349   -2.097
H21   2.352   0.963   -0.490
H22   4.493   -0.054  0.236
H23   3.086   -3.917  -0.914
H24   0.918   -2.900  -1.662
H25   -0.923  2.388   2.367
H26   -3.015  1.898   3.618
H27   -4.780  0.520   2.565
H28   -4.462  -0.359  0.277
H29   -2.394  0.125   -0.960

Bonds of each atom but hydrogen, with their lengths:
O1: C2 1.215
C2: O1 1.215, C3 1.525, C13 1.489
C3: C2 1.525, C4 1.524, H19 1.088, H20 1.088
C4: C3 1.524, O5 1.215, C6 1.488
O5: C4 1.215
C6: C4 1.488, C7 1.397, C12 1.399
C7: C6 1.397, C8 1.390, H21 1.079
C8: C7 1.390, C9 1.382, H22 1.079
C9: C8 1.382, F10 1.339, C11 1.387
F10: C9 1.339
C11: C9 1.387, C12 1.383, H23 1.080
C12: C6 1.399, C11 1.383, H24 1.080
C13: C2 1.489, C14 1.399, C18 1.397
C14: C13 1.399, C15 1.384, H25 1.082
C15: C14 1.384, C16 1.394, H26 1.080
C16: C15 1.394, C17 1.390, H27 1.080
C17: C16 1.390, C18 1.390, H28 1.080
C18: C13 1.397, C17 1.390, H29 1.081

Double bonds: O1=C2, C4=O5
Aromatic bonds: C6:C7, C6:C12, C7:C8, C8:C9, C9:C11, C11:C12, C13:C14, C13:C18, C14:C15, C15:C16, C16:C17, C17:C18

SMILES: O=C(CC(=O)c1ccc(F)cc1)c1ccccc1

atom  x (Å)   y (Å)   z (Å)
C1    0.804   -1.412  0.923
C2    -0.415  -0.493  0.868
C3    -0.416  0.401   -0.343
C4    0.623   1.474   -0.406
C5    -1.329  0.186   -1.291
Cl6   -1.453  1.098   -2.758
H7    1.732   -0.844  0.954
H8    0.771   -2.043  1.810
H9    0.833   -2.057  0.045
H10   -1.323  -1.095  0.876
H11   -0.439  0.130   1.766
H12   0.497   2.107   -1.280
H13   1.625   1.043   -0.435
H14   0.567   2.096   0.489
H15   -2.076  -0.589  -1.217

Bonds of each atom but hydrogen, with their lengths:
C1: C2 1.528, H7 1.088, H8 1.089, H9 1.090
C2: C1 1.528, C3 1.505, H10 1.089, H11 1.093
C3: C2 1.505, C4 1.495, C5 1.334
C4: C3 1.495, H12 1.086, H13 1.091, H14 1.091
C5: C3 1.334, Cl6 1.732, H15 1.079
Cl6: C5 1.732

Double bond: C3=C5

SMILES: CC/C(C)=C/Cl

atom  x (Å)   y (Å)   z (Å)
C1    2.528   2.703   -1.785
O2    1.738   1.891   -0.935
C3    2.094   0.532   -0.992
O4    3.402   0.317   -0.551
C5    1.096   -0.205  -0.107
O6    1.274   0.268   1.229
C7    -0.343  -0.087  -0.578
Si8   -1.606  -0.877  0.576
C9    -1.978  0.238   2.028
C10   -3.178  -1.148  -0.400
C11   -0.945  -2.515  1.182
H12   3.580   2.656   -1.508
H13   2.164   3.719   -1.676
H14   2.415   2.389   -2.826
H15   2.054   0.178   -2.026
H16   3.368   0.367   0.411
H17   1.401   -1.251  -0.080
H18   1.084   1.212   1.207
H19   -0.427  -0.569  -1.558
H20   -0.588  0.967   -0.735
H21   -1.096  0.364   2.655
H22   -2.775  -0.183  2.644
H23   -2.305  1.224   1.695
H24   -3.957  -1.586  0.227
H25   -3.564  -0.207  -0.796
H26   -3.012  -1.820  -1.242
H27   -0.039  -2.372  1.773
H28   -0.707  -3.182  0.353
H29   -1.678  -3.020  1.813

Bonds of each atom but hydrogen, with their lengths:
C1: O2 1.416, H12 1.089, H13 1.085, H14 1.093
O2: C1 1.416, C3 1.406
C3: O2 1.406, O4 1.397, C5 1.524, H15 1.094
O4: C3 1.397, H16 0.964
C5: C3 1.524, O6 1.428, C7 1.519, H17 1.090
O6: C5 1.428, H18 0.963
C7: C5 1.519, Si8 1.884, H19 1.095, H20 1.093
Si8: C7 1.884, C9 1.868, C10 1.870, C11 1.867
C9: Si8 1.868, H21 1.089, H22 1.092, H23 1.091
C10: Si8 1.870, H24 1.092, H25 1.091, H26 1.090
C11: Si8 1.867, H27 1.091, H28 1.090, H29 1.091

SMILES: CO[C@@H](O)[C@@H](O)C[Si](C)(C)C